Calculated bond lengths and angles (isolated molecules, atoms numbered as in the SMILES, hydrogens last)

C=C(C)[C@H](C=O)/C=C/CC(C)=O:

{"bond": "C1=C2", "length_angstrom": 1.335}
{"bond": "C2-C3", "length_angstrom": 1.498}
{"bond": "C2-C4", "length_angstrom": 1.520}
{"bond": "C4-C5", "length_angstrom": 1.511}
{"bond": "C5=O6", "length_angstrom": 1.206}
{"bond": "C4-C7", "length_angstrom": 1.499}
{"bond": "C7=C8", "length_angstrom": 1.331}
{"bond": "C8-C9", "length_angstrom": 1.492}
{"bond": "C9-C10", "length_angstrom": 1.519}
{"bond": "C10-C11", "length_angstrom": 1.507}
{"bond": "C10=O12", "length_angstrom": 1.211}

{"angle": "C1-C2-C3", "value_degrees": 122.9}
{"angle": "C1-C2-C4", "value_degrees": 121.8}
{"angle": "C3-C2-C4", "value_degrees": 115.2}
{"angle": "C2-C4-C5", "value_degrees": 110.3}
{"angle": "C2-C4-C7", "value_degrees": 110.2}
{"angle": "C5-C4-C7", "value_degrees": 112.9}
{"angle": "C4-C5-O6", "value_degrees": 124.7}
{"angle": "C4-C7-C8", "value_degrees": 123.4}
{"angle": "C7-C8-C9", "value_degrees": 123.9}
{"angle": "C8-C9-C10", "value_degrees": 112.7}
{"angle": "C9-C10-C11", "value_degrees": 116.1}
{"angle": "C9-C10-O12", "value_degrees": 121.8}
{"angle": "C11-C10-O12", "value_degrees": 122.1}

C=C(C)[C@H](C=O)/C=C\CC(C)=O:

{"bond": "C1=C2", "length_angstrom": 1.335}
{"bond": "C2-C3", "length_angstrom": 1.498}
{"bond": "C2-C4", "length_angstrom": 1.520}
{"bond": "C4-C5", "length_angstrom": 1.519}
{"bond": "C5=O6", "length_angstrom": 1.205}
{"bond": "C4-C7", "length_angstrom": 1.504}
{"bond": "C7=C8", "length_angstrom": 1.334}
{"bond": "C8-C9", "length_angstrom": 1.495}
{"bond": "C9-C10", "length_angstrom": 1.523}
{"bond": "C10-C11", "length_angstrom": 1.507}
{"bond": "C10=O12", "length_angstrom": 1.209}

{"angle": "C1-C2-C3", "value_degrees": 123.0}
{"angle": "C1-C2-C4", "value_degrees": 120.7}
{"angle": "C3-C2-C4", "value_degrees": 116.4}
{"angle": "C2-C4-C5", "value_degrees": 106.8}
{"angle": "C2-C4-C7", "value_degrees": 113.6}
{"angle": "C5-C4-C7", "value_degrees": 112.2}
{"angle": "C4-C5-O6", "value_degrees": 125.2}
{"angle": "C4-C7-C8", "value_degrees": 124.1}
{"angle": "C7-C8-C9", "value_degrees": 124.6}
{"angle": "C8-C9-C10", "value_degrees": 113.5}
{"angle": "C9-C10-C11", "value_degrees": 115.6}
{"angle": "C9-C10-O12", "value_degrees": 122.2}
{"angle": "C11-C10-O12", "value_degrees": 122.1}

C=C(C)[C@H](C=O)/C=C/Cl:

{"bond": "C1=C2", "length_angstrom": 1.334}
{"bond": "C2-C3", "length_angstrom": 1.499}
{"bond": "C2-C4", "length_angstrom": 1.520}
{"bond": "C4-C5", "length_angstrom": 1.521}
{"bond": "C5=O6", "length_angstrom": 1.205}
{"bond": "C4-C7", "length_angstrom": 1.498}
{"bond": "C7=C8", "length_angstrom": 1.327}
{"bond": "C8-Cl9", "length_angstrom": 1.725}

{"angle": "C1-C2-C3", "value_degrees": 122.9}
{"angle": "C1-C2-C4", "value_degrees": 120.4}
{"angle": "C3-C2-C4", "value_degrees": 116.6}
{"angle": "C2-C4-C5", "value_degrees": 106.4}
{"angle": "C2-C4-C7", "value_degrees": 113.4}
{"angle": "C5-C4-C7", "value_degrees": 111.6}
{"angle": "C4-C5-O6", "value_degrees": 124.6}
{"angle": "C4-C7-C8", "value_degrees": 121.6}
{"angle": "C7-C8-Cl9", "value_degrees": 122.8}